**Computed enthalpies of isomers (gas phase, 298.15 K)**

C14H16O (±1 kJ/mol):

isomer,relative enthalpy (kJ/mol)
O=C[C@@H](/C=C\Cc1ccccc1)C1CC1,4
O=C[C@@H](/C=C/Cc1ccccc1)C1CC1,0

C9H8O2 (±0.9 kJ/mol):

isomer,relative enthalpy (kJ/mol)
C=C/C=C\C(=O)c1ccco1,8
C=C/C=C/C(=O)c1ccco1,0

C7H10ClNO3 (±2 kJ/mol):

isomer,relative enthalpy (kJ/mol)
O=C(O)/C(=N\O)C1(Cl)CCCC1,127
CC(=O)O[C@@H]1CCN(Cl)C(=O)C1,47
C=C[C@@H](Cl)OC(=O)CNC(C)=O,16
C=C[C@@H](OC(=O)CCCl)C(N)=O,0

C3H6N2O2S (±0.8 kJ/mol):

isomer,relative enthalpy (kJ/mol)
O=[N+]([O-])C/C=N\CS,12
O=[N+]([O-])C/C=N/CS,0

C8H11NO2 (±0.9 kJ/mol):

isomer,relative enthalpy (kJ/mol)
C#C[C@@H]1C[C@@H](NC(C)=O)CO1,2
C#C[C@@H]1C[C@H](NC(C)=O)CO1,0

C13H12ClN3O4S (±4 kJ/mol):

isomer,relative enthalpy (kJ/mol)
O=[N+]([O-])c1nc(OCc2ccccc2)c(NO)cc1SCCl,391
CC(=O)N[C@@H](C)Oc1cccc(OC(=O)c2snnc2Cl)c1,0

C7H15NO2Si (±0.9 kJ/mol):

isomer,relative enthalpy (kJ/mol)
C[Si](C)(C)CO/C=C\C(N)=O,6
C[Si](C)(C)CO/C=C/C(N)=O,0

C8H12O3S (±0.9 kJ/mol):

isomer,relative enthalpy (kJ/mol)
CC(=O)/C=C(/C1CC1)S(C)(=O)=O,3
CC(=O)/C=C(\C1CC1)S(C)(=O)=O,0